# Bond dissociation enthalpies of CS(=O)C1CCCC1, calculated (gas phase, 298.15 K, ±0.5 kcal/mol)

| bond | radicals formed | bond dissociation enthalpy (kcal/mol) |
| --- | --- | --- |
| C-S | C[S]=O + [CH]1CCCC1 | 52.8 |
| C-S | [CH3] + O=[S]C1CCCC1 | 54.6 |
| C-H | CS(=O)C1[CH]CCC1 + [H] | 95.5 |
| C-H | CS(=O)[C]1CCCC1 + [H] | 96.3 |
| C-H | CS(=O)C1C[CH]CC1 + [H] | 97.8 |
| C-H | [CH2]S(=O)C1CCCC1 + [H] | 100.7 |